Reaction enthalpies from bond strengths, calculated (gas phase, 298.15 K, bond dissociation enthalpies in kJ/mol, ±2 kJ/mol)

Nc1cnsn1 + methane, C -> Cc1nsnc1N + hydrogen, [H][H]
Broken: C-H in Nc1cnsn1 470.8, C-H in methane, C 438.0
Formed: C-C in Cc1nsnc1N 443.4, H-H in hydrogen, [H][H] 435.4
ΔH = 908.8 - 878.8 = 30.0 kJ/mol

Nc1coc(CCO)n1 + chlorine, ClCl -> Nc1nc(CCO)oc1Cl + hydrogen chloride, Cl
Broken: C-H in Nc1coc(CCO)n1 487.4, Cl-Cl in chlorine, ClCl 242.0
Formed: C-Cl in Nc1nc(CCO)oc1Cl 406.7, H-Cl in hydrogen chloride, Cl 431.1
ΔH = 729.4 - 837.8 = -108.4 kJ/mol